# Reaction energies (computed, isolated molecules, 298.15 K, machine-learned potential, ±3 kJ/mol)

reaction	type	heat of reaction (kJ/mol)	ΔG (kJ/mol)	log10 K
C#CC1CCC(SC)CC1 + chlorine (ClCl) -> C#CC1CCC(SC)C(Cl)C1 + hydrogen chloride (Cl)	chlorination of a saturated carbon	-130	-126	22.1
COCNc1cccc(-c2ccccc2)c1 + chlorine (ClCl) -> COCNc1cccc(-c2ccc(Cl)cc2)c1 + hydrogen chloride (Cl)	chlorination of the aromatic ring	-123	-121	21.2
CC(=O)NCC(C)CF + methane (C) -> CC(=O)NCC(C)C + fluoromethane (CF)	exchange of groups with methane	26	19	-3.3